# Heats of reaction, calculated (isolated molecules, 298.15 K, machine-learned potential, ±1 kcal/mol)

reaction: type; reaction enthalpy (kcal/mol); ΔG (kcal/mol)
C[Si](C)(C)c1ccnc(-c2ccc(C#N)cc2)n1 + chlorine, ClCl → C[Si](C)(C)c1nc(-c2ccc(C#N)cc2)ncc1Cl + hydrogen chloride, Cl: chlorination of the aromatic ring; -27.9; -27.1
C[Si](C)(C)c1ccnc(-c2ccc(C#N)cc2)n1 + chlorine, ClCl → C[Si](C)(CCl)c1ccnc(-c2ccc(C#N)cc2)n1 + hydrogen chloride, Cl: chlorination of a saturated carbon; -25.1; -24.4
C[Si](C)(C)c1ccnc(-c2ccc(C#N)cc2)n1 + chlorine, ClCl → C[Si](C)(C)c1cc(Cl)nc(-c2ccc(C#N)cc2)n1 + hydrogen chloride, Cl: chlorination of the aromatic ring; -31.3; -30.6
C[Si](C)(C)c1ccnc(-c2ccc(C#N)cc2)n1 + nitric acid, O[N+](=O)[O-] → C[Si](C)(C)c1nc(-c2ccc(C#N)cc2)ncc1[N+](=O)[O-] + water, O: nitration of the aromatic ring with nitric acid; -26.1; -24.1
C[Si](C)(C)c1ccnc(-c2ccc(C#N)cc2)n1 + water, O → C[Si](C)(C)c1ccnc(-c2ccc(C(N)=O)cc2)n1: addition of water to the C≡N bond; -17.2; -5.7
C[Si](C)(C)c1ccnc(-c2ccc(C#N)cc2)n1 + nitric acid, O[N+](=O)[O-] → C[Si](C)(C)c1ccnc(-c2ccc(C#N)c([N+](=O)[O-])c2)n1 + water, O: nitration of the aromatic ring with nitric acid; -24.0; -22.2
C[Si](C)(C)c1ccnc(-c2ccc(C#N)cc2)n1 + methane, C → hydrogen cyanide, C#N + Cc1ccc(-c2nccc([Si](C)(C)C)n2)cc1: exchange of groups with methane; 9.1; 7.9